Bonds broken and formed (computed, gas phase, 298.15 K, bond dissociation enthalpies in kJ/mol, ±2 kJ/mol)

COc1cc(C=O)c(O)o1 + chlorine (ClCl) → COc1oc(O)c(C=O)c1Cl + hydrogen chloride (Cl): ΔH -96.0 kJ/mol
  broken: C-H in COc1cc(C=O)c(O)o1 501.5, Cl-Cl in chlorine (ClCl) 242.0
  formed: C-Cl in COc1oc(O)c(C=O)c1Cl 408.4, H-Cl in hydrogen chloride (Cl) 431.1